**Calculated enthalpies of isomers (gas phase, 298.15 K)**

C8H15BrSi (±0.2 kcal/mol):

{"isomer": "C[Si](C)(C)/C=C(\\Br)C1CC1", "delta_h_relative_to_the_lowest_isomer_listed_kcal_per_mol": 0.0}
{"isomer": "C[Si](C)(C)/C=C(/Br)C1CC1", "delta_h_relative_to_the_lowest_isomer_listed_kcal_per_mol": 2.0}

C5H9F (±0.3 kcal/mol):

{"isomer": "CC/C=C/CF", "delta_h_relative_to_the_lowest_isomer_listed_kcal_per_mol": 0.0}
{"isomer": "CC[C@@H]1C[C@H]1F", "delta_h_relative_to_the_lowest_isomer_listed_kcal_per_mol": 7.5}

C10H10N2O4 (±0.7 kcal/mol):

{"isomer": "COC(=O)C(=N)Cc1ccc([N+](=O)[O-])cc1", "delta_h_relative_to_the_lowest_isomer_listed_kcal_per_mol": 0.0}
{"isomer": "O=C(O)C[C@@H]1N[C@@H]1c1ccc([N+](=O)[O-])cc1", "delta_h_relative_to_the_lowest_isomer_listed_kcal_per_mol": 3.2}
{"isomer": "C=C[C@@H](OC(=O)Cc1ccncc1)[N+](=O)[O-]", "delta_h_relative_to_the_lowest_isomer_listed_kcal_per_mol": 10.2}
{"isomer": "CC(=O)O[C@@H]1N[C@H]1c1ccc([N+](=O)[O-])cc1", "delta_h_relative_to_the_lowest_isomer_listed_kcal_per_mol": 12.3}
{"isomer": "C=C[C@@H](OC(=O)C[N+](=O)[O-])c1ccncc1", "delta_h_relative_to_the_lowest_isomer_listed_kcal_per_mol": 13.9}
{"isomer": "CC(=O)/C(Cc1ccc([N+](=O)[O-])cc1)=N/O", "delta_h_relative_to_the_lowest_isomer_listed_kcal_per_mol": 28.2}
{"isomer": "CC(=O)C/C(=N\\O)c1ccc([N+](=O)[O-])cc1", "delta_h_relative_to_the_lowest_isomer_listed_kcal_per_mol": 28.5}
{"isomer": "O=[N+]([O-])c1ccc(C/C(=N\\O)[C@@H]2CO2)cc1", "delta_h_relative_to_the_lowest_isomer_listed_kcal_per_mol": 58.2}

C6H8F3NO2 (±0.2 kcal/mol):

{"isomer": "C/N=C(\\C[C@@H]1CO1)OC(F)(F)F", "delta_h_relative_to_the_lowest_isomer_listed_kcal_per_mol": 0.0}
{"isomer": "C/N=C(/C[C@@H]1CO1)OC(F)(F)F", "delta_h_relative_to_the_lowest_isomer_listed_kcal_per_mol": 0.4}

C12H17ClN6O2 (±0.3 kcal/mol):

{"isomer": "C[C@@](O)(c1[nH]nnc1N)[C@H](CO)c1c(Cl)cccc1NN", "delta_h_relative_to_the_lowest_isomer_listed_kcal_per_mol": 0.0}
{"isomer": "C[C@@](O)(c1[nH]nnc1N)[C@@H](CO)c1c(Cl)cccc1NN", "delta_h_relative_to_the_lowest_isomer_listed_kcal_per_mol": 3.7}

C8H10 (±0.18 kcal/mol):

{"isomer": "C#C/C=C\\[C@@H]1C[C@H]1C", "delta_h_relative_to_the_lowest_isomer_listed_kcal_per_mol": 0.0}
{"isomer": "C#C/C=C\\[C@@H]1C[C@@H]1C", "delta_h_relative_to_the_lowest_isomer_listed_kcal_per_mol": 1.2}
{"isomer": "C#C/C=C/[C@@H]1C[C@@H]1C", "delta_h_relative_to_the_lowest_isomer_listed_kcal_per_mol": 1.5}
{"isomer": "C#C/C=C/[C@@H]1C[C@H]1C", "delta_h_relative_to_the_lowest_isomer_listed_kcal_per_mol": 1.8}

C13H11NO2 (±0.3 kcal/mol):

{"isomer": "O/N=C/c1cccc(Oc2ccccc2)c1", "delta_h_relative_to_the_lowest_isomer_listed_kcal_per_mol": 0.0}
{"isomer": "O/N=C\\c1cccc(Oc2ccccc2)c1", "delta_h_relative_to_the_lowest_isomer_listed_kcal_per_mol": 2.1}

C3H9NOSi (±0.16 kcal/mol):

{"isomer": "OC[C@@H]1C[N@@]1[SiH3]", "delta_h_relative_to_the_lowest_isomer_listed_kcal_per_mol": 0.0}
{"isomer": "OC[C@@H]1C[N@]1[SiH3]", "delta_h_relative_to_the_lowest_isomer_listed_kcal_per_mol": 3.5}